Geometry of OCc1c(C#C[C@@H]2COCN2)c(B(O)O)cc2c(Cl)nncc12, C14H13BClN3O4, computed (gas phase, Å, at the energy minimum)

36
C14H13BClN3O4
O 2.73 -2.54 -0.43
C 2.58 -1.27 0.20
C 1.87 -0.28 -0.69
C 0.62 0.23 -0.36
C -0.03 -0.21 0.84
C -0.62 -0.54 1.84
C -1.47 -0.81 3.00
C -2.34 -2.10 2.83
O -3.66 -1.68 3.10
C -3.69 -0.33 2.66
N -2.47 0.28 3.13
C -0.06 1.17 -1.20
B -1.47 1.82 -0.89
O -2.04 2.48 -1.93
O -2.15 1.81 0.29
C 0.56 1.57 -2.36
C 1.82 1.07 -2.73
C 2.53 1.43 -3.91
Cl 1.82 2.56 -5.00
N 3.70 0.98 -4.25
N 4.33 0.08 -3.44
C 3.75 -0.31 -2.34
C 2.48 0.15 -1.90
H 1.86 -2.88 -0.62
H 3.59 -0.93 0.40
H 2.06 -1.36 1.15
H -0.86 -0.86 3.90
H -2.07 -2.88 3.53
H -2.25 -2.47 1.81
H -3.71 -0.29 1.57
H -4.57 0.16 3.07
H -2.57 0.50 4.11
H -2.88 2.88 -1.68
H -1.74 1.35 1.03
H 0.06 2.27 -3.01
H 4.30 -1.05 -1.77

Rotational constants (GHz): 0.435, 0.128, 0.102